# Bond lengths and angles (calculated, gas phase, atoms numbered as in the SMILES, hydrogens last)

## C[C@H](C[C@H]1CCC[C@@H](C(N)=O)C1)c1cnccc1O

bond: length (Å)
C1-C2: 1.529
C2-C3: 1.534
C3-C4: 1.526
C4-C5: 1.527
C5-C6: 1.524
C6-C7: 1.523
C7-C8: 1.528
C8-C9: 1.516
C9-N10: 1.359
C9=O11: 1.217
C8-C12: 1.531
C2-C13: 1.512
C13:C14: 1.396
C14:N15: 1.332
N15:C16: 1.338
C16:C17: 1.383
C17:C18: 1.391
C18-O19: 1.357
C12-C4: 1.526
C18:C13: 1.396

angle: value (degrees)
C1-C2-C3: 110.6
C1-C2-C13: 110.8
C3-C2-C13: 112.5
C2-C3-C4: 115.6
C3-C4-C5: 110.3
C3-C4-C12: 112.1
C5-C4-C12: 110.2
C4-C5-C6: 111.8
C5-C6-C7: 111.0
C6-C7-C8: 110.9
C7-C8-C9: 110.0
C7-C8-C12: 110.9
C9-C8-C12: 109.0
C8-C9-N10: 115.9

## C[C@H](C[C@@H]1CCC[C@H](C(N)=O)C1)c1cnccc1O

bond: length (Å)
C1-C2: 1.529
C2-C3: 1.535
C3-C4: 1.525
C4-C5: 1.527
C5-C6: 1.525
C6-C7: 1.526
C7-C8: 1.526
C8-C9: 1.520
C9-N10: 1.360
C9=O11: 1.218
C8-C12: 1.531
C2-C13: 1.510
C13:C14: 1.393
C14:N15: 1.336
N15:C16: 1.333
C16:C17: 1.387
C17:C18: 1.389
C18-O19: 1.359
C12-C4: 1.526
C18:C13: 1.397

angle: value (degrees)
C1-C2-C3: 110.3
C1-C2-C13: 111.4
C3-C2-C13: 113.6
C2-C3-C4: 115.5
C3-C4-C5: 112.8
C3-C4-C12: 110.0
C5-C4-C12: 110.2
C4-C5-C6: 111.6
C5-C6-C7: 111.4
C6-C7-C8: 110.4
C7-C8-C9: 116.4
C7-C8-C12: 110.3
C9-C8-C12: 108.7
C8-C9-N10: 117.1

## C[C@H](C[C@H]1CCC[C@H]2CN[C@@H]21)c1c[nH]c(O)c1

bond: length (Å)
C1-C2: 1.528
C2-C3: 1.533
C3-C4: 1.521
C4-C5: 1.545
C5-C6: 1.540
C6-C7: 1.541
C7-C8: 1.509
C8-C9: 1.538
C9-N10: 1.512
N10-C11: 1.505
C2-C12: 1.499
C12:C13: 1.369
C13:N14: 1.385
N14:C15: 1.355
C15-O16: 1.357
C15:C17: 1.370
C11-C4: 1.508
C17:C12: 1.436
C11-C8: 1.517

angle: value (degrees)
C1-C2-C3: 109.9
C1-C2-C12: 111.0
C3-C2-C12: 111.7
C2-C3-C4: 114.4
C3-C4-C5: 111.1
C3-C4-C11: 115.0
C5-C4-C11: 103.3
C4-C5-C6: 115.7
C5-C6-C7: 114.3
C6-C7-C8: 104.3
C7-C8-C9: 133.7
C7-C8-C11: 112.4
C9-C8-C11: 84.8
C8-C9-N10: 89.4

## C[C@H](C[C@H]1CCC[C@@H]2CN[C@@H]21)c1c[nH]c(O)c1

bond: length (Å)
C1-C2: 1.529
C2-C3: 1.532
C3-C4: 1.522
C4-C5: 1.530
C5-C6: 1.541
C6-C7: 1.533
C7-C8: 1.517
C8-C9: 1.540
C9-N10: 1.492
N10-C11: 1.493
C2-C12: 1.500
C12:C13: 1.369
C13:N14: 1.385
N14:C15: 1.355
C15-O16: 1.357
C15:C17: 1.370
C11-C4: 1.523
C17:C12: 1.436
C11-C8: 1.550

angle: value (degrees)
C1-C2-C3: 109.9
C1-C2-C12: 110.9
C3-C2-C12: 111.7
C2-C3-C4: 114.7
C3-C4-C5: 111.7
C3-C4-C11: 112.7
C5-C4-C11: 106.3
C4-C5-C6: 112.2
C5-C6-C7: 111.9
C6-C7-C8: 111.0
C7-C8-C9: 114.9
C7-C8-C11: 110.8
C9-C8-C11: 86.4
C8-C9-N10: 91.4